Calculated conformers of N#C[C@](O)(Cl)CC(F)F (gas phase, atoms numbered as in the SMILES, hydrogens last, from a machine-learned potential, ±0.4 kJ/mol)

| conformer | shape | ΔE (kJ/mol) |
| --- | --- | --- |
| 1 | C2-C3-O4-H10 -53°; C2-C3-C6-C7 -69°; C3-C6-C7-F8 68° | 0.00 |
| 2 | C2-C3-O4-H10 -51°; C2-C3-C6-C7 64°; C3-C6-C7-F8 178° | 1.36 |
| 3 | C2-C3-O4-H10 -55°; C2-C3-C6-C7 -59°; C3-C6-C7-F8 169° | 3.44 |
| 4 | C2-C3-O4-H10 -58°; C2-C3-C6-C7 -173°; C3-C6-C7-F8 168° | 3.56 |
| 5 | C2-C3-O4-H10 86°; C2-C3-C6-C7 -56°; C3-C6-C7-F8 -177° | 7.02 |

13
N#C[C@](O)(Cl)CC(F)F conformer 1, 0.00 kJ/mol
N 2.197 1.734 0.628
C 1.526 0.795 0.566
C 0.672 -0.409 0.553
O -0.174 -0.438 1.647
Cl 1.815 -1.809 0.593
C -0.182 -0.537 -0.697
C -1.280 0.498 -0.774
F -0.749 1.733 -0.943
F -2.039 0.229 -1.866
H 0.342 -0.337 2.453
H 0.443 -0.456 -1.584
H -0.641 -1.524 -0.674
H -1.927 0.522 0.099

13
N#C[C@](O)(Cl)CC(F)F conformer 2, 1.36 kJ/mol
N 0.099 -1.801 2.201
C 0.136 -1.356 1.135
C 0.138 -0.879 -0.261
O -0.568 -1.747 -1.072
Cl 1.877 -0.817 -0.768
C -0.502 0.487 -0.443
C 0.198 1.634 0.241
F -0.478 2.773 -0.049
F 0.163 1.471 1.586
H -0.248 -2.644 -0.930
H -0.527 0.680 -1.514
H -1.524 0.435 -0.070
H 1.236 1.765 -0.057

13
N#C[C@](O)(Cl)CC(F)F conformer 3, 3.44 kJ/mol
N 2.203 -1.039 1.352
C 1.155 -0.571 1.206
C -0.160 0.062 0.970
O -0.079 1.435 1.042
Cl -1.257 -0.585 2.254
C -0.730 -0.331 -0.383
C 0.154 0.042 -1.553
F -0.332 -0.577 -2.659
F 0.110 1.372 -1.788
H 0.304 1.690 1.887
H -0.873 -1.409 -0.399
H -1.695 0.159 -0.498
H 1.198 -0.249 -1.433

13
N#C[C@](O)(Cl)CC(F)F conformer 4, 3.56 kJ/mol
N -2.296 -1.778 -1.477
C -1.668 -0.978 -0.929
C -0.865 0.012 -0.182
O -1.185 -0.001 1.166
Cl -1.252 1.611 -0.913
C 0.614 -0.323 -0.311
C 1.519 0.528 0.551
F 2.751 -0.045 0.548
F 1.658 1.770 0.033
H -2.124 0.181 1.271
H 0.736 -1.356 0.012
H 0.927 -0.240 -1.350
H 1.185 0.620 1.581